Conformers, calculated (gas phase, atoms numbered as in the SMILES, hydrogens last, from a machine-learned potential, ±0.4 kJ/mol):

CC(=O)Oc1nc(C(N)=O)c[nH]1:

conformer: shape, energy above the lowest (kJ/mol)
1: C1-C2-O4-C5 180°; C2-O4-C5-N6 180°; N6-C7-C8-N9 0°; C7-C8-N9-H16 -179°; hydrogen bond N12-H···O3 2.03 Å, 0.00
2: C1-C2-O4-C5 9°; C2-O4-C5-N6 59°; N6-C7-C8-N9 0°; C7-C8-N9-H16 175°, 20.68
3: C1-C2-O4-C5 179°; C2-O4-C5-N6 -179°; N6-C7-C8-N9 -160°; C7-C8-N9-H16 173°; hydrogen bond N12-H···O3 2.02 Å, 30.15

2-phosphonooxyfuran, O=P(O)(O)Oc1ccco1:

1: O1-P2-O3-H11 14°; O1-P2-O4-H12 26°; O1-P2-O5-C6 55°; P2-O5-C6-C7 -40°, 0.00
2: O1-P2-O3-H11 -12°; O1-P2-O4-H12 64°; O1-P2-O5-C6 -52°; P2-O5-C6-C7 133°, 2.87
3: O1-P2-O3-H11 -165°; O1-P2-O4-H12 25°; O1-P2-O5-C6 -170°; P2-O5-C6-C7 134°, 4.30
4: O1-P2-O3-H11 40°; O1-P2-O4-H12 -14°; O1-P2-O5-C6 -178°; P2-O5-C6-C7 -10°, 7.05

CO[C@H](C/C(=N/O)c1cc(S)nnn1)[N+](=O)[O-]:

1: C1-O2-C3-C4 -170°; O2-C3-C4-C5 -176°; C3-C4-C5-N6 122°; C5-N6-O7-H24 -177°; C4-C5-C8-C9 152°, 0.00
2: C1-O2-C3-C4 -171°; O2-C3-C4-C5 -59°; C3-C4-C5-N6 -107°; C5-N6-O7-H24 178°; C4-C5-C8-C9 -133°, 2.46
3: C1-O2-C3-C4 -172°; O2-C3-C4-C5 -61°; C3-C4-C5-N6 -108°; C5-N6-O7-H24 178°; C4-C5-C8-C9 -132°, 2.48
4: C1-O2-C3-C4 -170°; O2-C3-C4-C5 50°; C3-C4-C5-N6 -127°; C5-N6-O7-H24 177°; C4-C5-C8-C9 -155°, 5.87
5: C1-O2-C3-C4 -169°; O2-C3-C4-C5 -179°; C3-C4-C5-N6 -9°; C5-N6-O7-H24 179°; C4-C5-C8-C9 -152°, 8.95

COC(CC(C)C)(OC)c1ccccc1:

1: C1-O2-C3-C4 -59°; O2-C3-C4-C5 -69°; C3-C4-C5-C6 -168°; O2-C3-O8-C9 57°; O2-C3-C10-C11 15°, 0.00
2: C1-O2-C3-C4 56°; O2-C3-C4-C5 169°; C3-C4-C5-C6 -166°; O2-C3-O8-C9 -51°; O2-C3-C10-C11 -34°, 5.38
3: C1-O2-C3-C4 -60°; O2-C3-C4-C5 -67°; C3-C4-C5-C6 53°; O2-C3-O8-C9 58°; O2-C3-C10-C11 13°, 11.22
4: C1-O2-C3-C4 57°; O2-C3-C4-C5 -92°; C3-C4-C5-C6 -87°; O2-C3-O8-C9 -55°; O2-C3-C10-C11 -18°, 12.77

COC/C(C)=C/C1CCC1:

1: C1-O2-C3-C4 67°; O2-C3-C4-C5 57°; C4-C6-C7-C8 -127°, 0.00
2: C1-O2-C3-C4 -66°; O2-C3-C4-C5 -55°; C4-C6-C7-C8 -121°, 0.19
3: C1-O2-C3-C4 176°; O2-C3-C4-C5 -59°; C4-C6-C7-C8 -129°, 2.33
4: C1-O2-C3-C4 -178°; O2-C3-C4-C5 180°; C4-C6-C7-C8 -128°, 4.16

Cc1ncnn1COC(F)(F)F:

1: N5-N6-C7-O8 -107°; N6-C7-O8-C9 74°; C7-O8-C9-F10 -71°, 0.00
2: N5-N6-C7-O8 -95°; N6-C7-O8-C9 178°; C7-O8-C9-F10 -61°, 1.66